A relaxed molecule: calculated positions (Å); atoms in the order of the SMILES, hydrogens last

## CC(=O)N[C@@H](N[C@@H]1CO1)C(=O)O

Bonds of each atom but hydrogen, with their lengths:
C1: C2 1.501, H13 1.088, H14 1.087, H15 1.086
C2: C1 1.501, O3 1.233, N4 1.344
O3: C2 1.233
N4: C2 1.344, C5 1.462, H16 1.007
C5: N4 1.462, N6 1.429, C10 1.538, H17 1.101
N6: C5 1.429, C7 1.412, H18 1.011
C7: N6 1.412, C8 1.456, O9 1.430, H19 1.089
C8: C7 1.456, O9 1.432, H20 1.082, H21 1.080
O9: C7 1.430, C8 1.432
C10: C5 1.538, O11 1.202, O12 1.321
O11: C10 1.202
O12: C10 1.321, H22 0.989

C5 [C@@H]: H17, N6, C10 clockwise seen from N4

C1: at (-2.427, -1.717, -1.058)
C2: at (-1.314, -1.576, -0.061)
O3: at (-0.892, -2.541, 0.581)
N4: at (-0.791, -0.349, 0.103)
C5: at (0.470, -0.110, 0.803)
N6: at (0.924, 1.194, 0.436)
C7: at (1.641, 1.269, -0.778)
C8: at (1.676, 2.533, -1.499)
O9: at (0.837, 1.461, -1.945)
C10: at (0.338, -0.183, 2.334)
O11: at (0.734, 0.707, 3.039)
O12: at (-0.193, -1.298, 2.804)
H13: at (-2.052, -2.288, -1.905)
H14: at (-2.798, -0.758, -1.410)
H15: at (-3.234, -2.283, -0.602)
H16: at (-1.098, 0.421, -0.469)
H17: at (1.162, -0.913, 0.507)
H18: at (1.341, 1.667, 1.226)
H19: at (2.433, 0.539, -0.940)
H20: at (2.513, 2.758, -2.147)
H21: at (1.147, 3.374, -1.075)
H22: at (-0.416, -1.906, 2.056)